Enthalpies of isomers, computed (isolated molecules, 298.15 K)

**C5H7NS2 (±1.5 kJ/mol)**

| isomer | relative enthalpy (kJ/mol) |
| --- | --- |
| C=C[C@@H](SC)SC#N | 96 |
| CSCC(=S)CC#N | 63 |
| N#CC[C@@H]1CSCS1 | 0 |

**C11H15NO2 (±3 kJ/mol)**

| isomer | relative enthalpy (kJ/mol) |
| --- | --- |
| CCOc1ccccc1[C@@H](N)C(C)=O | 88 |
| COCCNC(=O)Cc1ccccc1 | 67 |
| CC[C@@H](Nc1ccc(C)cc1)C(=O)O | 0 |
| O=CC[C@@H](CCCO)c1ccncc1 | 120 |

**C12H18O (±1 kJ/mol)**

| isomer | relative enthalpy (kJ/mol) |
| --- | --- |
| CC#C[C@@H]1CC[C@H](C(C)(C)C)C1=O | 0 |
| CC#C[C@@H]1CC[C@@H](C(C)(C)C)C1=O | 1 |

**C5H8N2O (±0.8 kJ/mol)**

| isomer | relative enthalpy (kJ/mol) |
| --- | --- |
| COC/C=C\C=[N+]=[N-] | 1 |
| COC/C=C/C=[N+]=[N-] | 0 |

**C13H18O (±3 kJ/mol)**

| isomer | relative enthalpy (kJ/mol) |
| --- | --- |
| COc1ccc(CCCC2CC2)cc1 | 149 |
| CCCC(=O)c1cccc(C(C)C)c1 | 0 |

**C6H9N3O (±0.8 kJ/mol)**

| isomer | relative enthalpy (kJ/mol) |
| --- | --- |
| N[C@@H](/C=N/O)c1cc[nH]c1 | 0 |
| N[C@@H](/C=N\O)c1cc[nH]c1 | 5 |